Geometry and vibrations, computed (isolated molecules, Å, at the energy minimum)

C[S@](=O)[C@H]1C[C@@H]1CC(=O)O, C6H10O3S

20
C[S@](=O)[C@H]1C[C@@H]1CC(=O)O C6H10O3S
H 0.38 -2.54 1.38
C -0.22 -2.01 0.66
H -2.47 -0.00 1.30
C 2.35 0.76 -0.80
O -2.80 2.08 -0.19
H 3.39 1.07 -0.72
H -2.20 -0.42 -0.37
C -0.44 -0.54 0.86
O -0.59 2.18 0.17
O 2.93 -1.81 -0.83
C -1.75 0.08 0.49
H 2.09 0.62 -1.84
C 0.47 -1.03 -0.23
S 2.22 -0.83 0.02
H 1.69 1.47 -0.31
C -1.61 1.54 0.15
H -2.63 3.01 -0.39
H 0.06 -0.11 1.71
H 0.16 -0.94 -1.27
H -1.02 -2.59 0.22

Harmonic vibrations (cm^-1): 39, 61, 87, 103, 158, 218, 243, 271, 308, 342, 393, 414, 481, 525, 635, 658, 696, 734, 820, 878, 902, 917, 962, 968, 996, 1018, 1072, 1088, 1114, 1125, 1150, 1176, 1225, 1251, 1287, 1306, 1338, 1400, 1453, 1462, 1463, 1473, 1502, 1814, 3043, 3052, 3093, 3144, 3149, 3154, 3162, 3166, 3237, 3771
Zero-point energy: 99.3 kcal/mol
Entropy at 298.15 K (vibrations below 60 cm^-1 counted as 60): 436.2 J/(mol K)
Rotational constants (GHz): 2.264, 0.638, 0.527

C[S@](=O)[C@@H]1C[C@H]1CCO, C6H12O2S

21
C[S@](=O)[C@@H]1C[C@H]1CCO C6H12O2S
C 1.54 -0.27 -1.96
C 0.33 0.66 -1.91
H 0.34 0.93 0.79
H 0.65 1.65 -1.58
H 0.50 0.05 3.09
O 0.55 -1.94 1.16
H 1.71 -1.00 -0.15
H -0.51 -1.25 3.78
H 2.27 0.12 -2.67
H -1.11 -0.85 -1.26
H -2.66 0.58 -0.02
C -0.72 0.13 -0.99
C -0.51 0.32 0.49
C -0.47 -0.44 3.06
S -0.69 -1.16 1.43
H -1.62 2.05 -0.31
O 2.20 -0.38 -0.72
H -0.07 0.78 -2.92
C -1.67 0.98 -0.20
H 1.22 -1.25 -2.32
H -1.28 0.27 3.24

Harmonic vibrations (cm^-1): 59, 104, 133, 156, 201, 219, 267, 278, 335, 372, 389, 426, 512, 662, 704, 721, 793, 859, 899, 908, 954, 960, 972, 1001, 1051, 1067, 1080, 1097, 1108, 1132, 1161, 1232, 1248, 1270, 1304, 1335, 1352, 1409, 1440, 1441, 1454, 1474, 1482, 1496, 1512, 3010, 3031, 3044, 3079, 3090, 3134, 3143, 3151, 3161, 3167, 3234, 3670
Zero-point energy: 111.4 kcal/mol
Entropy at 298.15 K (vibrations below 60 cm^-1 counted as 60): 412.8 J/(mol K)
Rotational constants (GHz): 2.103, 1.040, 0.795

C[S@](=O)[C@@H]1C[C@@H]1CCO, C6H12O2S

21
C[S@](=O)[C@@H]1C[C@@H]1CCO C6H12O2S
H -2.46 -2.45 -1.73
H 1.01 2.97 1.14
H 0.92 -1.81 1.21
C 1.40 -1.26 0.41
H -0.60 2.79 1.84
C 1.18 0.22 0.39
C 0.10 2.38 1.10
H -0.49 0.39 1.73
H -1.16 -1.65 -2.65
H -1.09 1.86 -0.37
C -1.42 -2.13 -1.71
H -0.77 -2.98 -1.51
H 1.03 0.95 2.39
C 0.43 0.94 1.48
S -1.26 -0.94 -0.39
H 1.98 0.81 -0.05
H 2.34 -1.66 0.06
O -0.40 2.52 -0.21
C 0.48 -0.64 -0.62
H 0.79 -0.58 -1.65
O -2.00 0.28 -0.84

Harmonic vibrations (cm^-1): 67, 112, 141, 154, 203, 225, 245, 276, 335, 346, 404, 507, 529, 634, 691, 714, 783, 841, 859, 922, 949, 957, 970, 998, 1048, 1068, 1086, 1101, 1121, 1135, 1160, 1214, 1249, 1281, 1316, 1336, 1342, 1398, 1435, 1455, 1462, 1475, 1492, 1501, 1524, 3004, 3034, 3045, 3060, 3081, 3136, 3152, 3156, 3161, 3168, 3233, 3655
Zero-point energy: 111.4 kcal/mol
Entropy at 298.15 K (vibrations below 60 cm^-1 counted as 60): 410.4 J/(mol K)
Rotational constants (GHz): 2.098, 1.105, 0.822

C[S@](=O)[C@H]1C[C@H]1CO, C5H10O2S

18
C[S@](=O)[C@H]1C[C@H]1CO C5H10O2S
H -2.34 -2.04 -0.75
H 1.75 -0.90 -0.27
H -0.66 -0.03 1.49
H -2.06 0.69 -0.23
H -0.09 -2.46 -0.30
H 0.52 -1.38 1.89
O -2.52 -0.16 -0.11
H 1.97 2.95 -0.09
H -1.62 -0.86 -1.83
C 0.02 -0.79 1.14
H 1.56 1.80 1.23
C -0.40 -1.43 -0.16
S 0.69 1.14 -0.87
C 1.91 1.90 0.20
H 2.87 1.41 0.05
C -1.76 -1.13 -0.78
C 0.77 -0.48 -0.13
O -0.61 1.77 -0.49

Harmonic vibrations (cm^-1): 50, 114, 172, 207, 224, 227, 301, 346, 441, 502, 576, 645, 674, 705, 758, 841, 897, 950, 969, 997, 1030, 1039, 1070, 1087, 1103, 1127, 1169, 1218, 1270, 1325, 1336, 1384, 1414, 1455, 1470, 1482, 1493, 1512, 3002, 3046, 3089, 3143, 3146, 3154, 3159, 3161, 3240, 3662
Zero-point energy: 93.5 kcal/mol
Entropy at 298.15 K (vibrations below 60 cm^-1 counted as 60): 386.6 J/(mol K)
Rotational constants (GHz): 2.963, 1.357, 1.114

C[S@](=O)[C@H]1C[C@@H]1CO, C5H10O2S

18
C[S@](=O)[C@H]1C[C@@H]1CO C5H10O2S
H -0.55 -2.01 -2.39
C -0.62 -0.54 -0.85
H -0.19 -0.36 -2.93
H 0.19 0.82 2.76
C 0.19 0.37 0.02
C 0.29 1.79 2.27
C -0.15 -1.02 0.49
C -0.03 -1.08 -2.12
H 0.67 -1.72 0.52
H 1.33 2.00 2.03
H 1.21 0.59 -0.28
H 1.71 -1.70 -2.72
H -0.90 -1.10 1.26
O -2.02 1.25 1.12
S -0.67 1.75 0.75
H -1.68 -0.30 -0.90
H -0.13 2.58 2.89
O 1.35 -1.31 -1.92

Harmonic vibrations (cm^-1): 66, 92, 138, 183, 213, 223, 244, 278, 345, 395, 497, 571, 667, 700, 803, 867, 913, 946, 974, 986, 1009, 1076, 1084, 1099, 1109, 1132, 1152, 1211, 1244, 1273, 1280, 1329, 1417, 1454, 1463, 1470, 1491, 1528, 3009, 3043, 3047, 3146, 3150, 3159, 3165, 3184, 3248, 3870
Zero-point energy: 92.8 kcal/mol
Entropy at 298.15 K (vibrations below 60 cm^-1 counted as 60): 399.1 J/(mol K)
Rotational constants (GHz): 3.864, 0.959, 0.892

C[S@](=O)[C@@H]1C[C@@H]1CO, C5H10O2S

18
C[S@](=O)[C@@H]1C[C@@H]1CO C5H10O2S
H -2.04 2.77 -0.87
C -0.41 -0.12 0.60
H 2.50 -1.81 -0.34
H 1.49 0.70 1.40
C 1.63 -1.22 -0.61
O 1.06 -1.83 -1.74
H 0.35 -1.25 -2.05
H 0.36 -2.14 0.91
H -1.38 -0.42 0.96
C 0.68 -1.17 0.55
H 0.55 -0.30 2.60
H -2.71 1.29 -0.13
C -1.87 1.97 -0.15
O -0.84 0.35 -1.96
H 1.98 -0.20 -0.85
H -1.66 2.38 0.83
C 0.75 -0.07 1.57
S -0.43 1.06 -0.72

Harmonic vibrations (cm^-1): 70, 149, 177, 188, 228, 267, 287, 330, 386, 465, 533, 620, 692, 711, 804, 848, 908, 953, 963, 978, 1014, 1068, 1082, 1093, 1103, 1124, 1169, 1209, 1266, 1317, 1336, 1367, 1430, 1455, 1474, 1475, 1493, 1515, 2997, 3045, 3093, 3139, 3151, 3161, 3163, 3176, 3236, 3681
Zero-point energy: 93.5 kcal/mol
Entropy at 298.15 K (vibrations below 60 cm^-1 counted as 60): 384.9 J/(mol K)
Rotational constants (GHz): 2.656, 1.453, 1.037